Calculated positions (Å), a relaxed molecule. Atoms in the order of the SMILES, hydrogens last

C=C(C)[C@H](CO)CC(C)C:

atom,x (Å),y (Å),z (Å)
C1,-0.505,2.436,-0.712
C2,-0.802,1.133,-0.704
C3,-2.206,0.652,-0.470
C4,0.261,0.098,-0.988
C5,0.054,-0.493,-2.383
O6,0.123,0.482,-3.406
C7,0.297,-1.024,0.049
C8,0.484,-0.562,1.494
C9,0.403,-1.757,2.435
C10,1.801,0.179,1.687
H11,-1.263,3.189,-0.538
H12,0.509,2.776,-0.878
H13,-2.885,1.491,-0.338
H14,-2.263,0.022,0.418
H15,-2.564,0.051,-1.309
H16,1.227,0.608,-1.005
H17,0.844,-1.214,-2.592
H18,-0.901,-1.028,-2.421
H19,-0.361,1.254,-3.100
H20,-0.622,-1.613,-0.022
H21,1.116,-1.704,-0.206
H22,-0.330,0.127,1.743
H23,0.495,-1.447,3.476
H24,-0.544,-2.288,2.322
H25,1.208,-2.463,2.225
H26,1.845,1.091,1.094
H27,2.641,-0.456,1.396
H28,1.939,0.457,2.731